# Electron affinities of radicals, calculated (gas phase, 298.15 K, ±2 kJ/mol)

| radical | anion | electron affinity (kJ/mol) |
| --- | --- | --- |
| C=C(C)CN(C=O)C[NH] | C=C(C)CN(C=O)C[NH-] | 160.4 |
| CC#CCN([CH]C(N)=O)C=O | CC#CCN(C=O)[CH-]C(N)=O | 191.9 |
| C=CCN(C=O)CC[O] | C=CCN(C=O)CC[O-] | 222.7 |
| CC#CCN(C=O)CC([NH])=O | CC#CCN(C=O)CC([NH-])=O | 325.9 |